Bond dissociation enthalpies of O=C(CO)C(O)C(F)F, calculated (isolated molecules, 298.15 K, ±2 kJ/mol)

bond: radicals formed; bond dissociation enthalpy (kJ/mol)
C-C: O=[C]C(O)C(F)F + [CH2]O; 357
C-O: [CH2]C(=O)C(O)C(F)F + hydroxyl radical ([OH]); 368
C-C: O=[C]CO + O[CH]C(F)F; 344
C-O: O=C([CH]C(F)F)CO + hydroxyl radical ([OH]); 379
C-C: O=C([CH]O)CO + F[CH]F; 312
C-F: O=C(CO)C(O)[CH]F + fluorine atom ([F]); 504
C-H: O=C([CH]O)C(O)C(F)F + hydrogen atom ([H]); 333
O-H: [O]CC(=O)C(O)C(F)F + hydrogen atom ([H]); 454
C-H: O=C(CO)[C](O)C(F)F + hydrogen atom ([H]); 349
O-H: [O]C(C(=O)CO)C(F)F + hydrogen atom ([H]); 461
C-H: O=C(CO)C(O)[C](F)F + hydrogen atom ([H]); 431